A distorted molecule, computed positions (Å) and forces (eV/Å, ±0.009). Atoms in the order of the SMILES, hydrogens last

# CC(C)COCOCO

Energy above the relaxed shape: 3.227 eV

atom,x (Å),y (Å),z (Å),Fx (eV/Å),Fy (eV/Å),Fz (eV/Å)
C1,2.000,0.844,0.122,-0.933,-1.084,-1.582
C2,1.455,-0.361,1.003,-3.026,3.921,-1.153
C3,1.073,0.215,2.501,7.934,-7.396,-3.015
C4,0.199,-0.984,0.301,2.307,-2.567,-0.211
O5,-0.789,-0.008,0.306,-1.036,-0.133,0.263
C6,-1.993,-0.535,-0.122,-0.682,0.730,-3.483
O7,-1.966,-0.858,-1.550,1.018,0.311,-0.025
C8,-1.722,0.290,-2.408,-3.584,-3.368,-2.697
O9,-0.506,0.719,-2.572,5.075,2.754,4.590
H10,1.180,1.643,0.083,1.426,-0.801,0.381
H11,2.961,1.196,0.608,-1.113,-0.067,-1.144
H12,2.070,0.481,-1.064,0.443,0.943,3.140
H13,2.172,-1.093,1.088,1.710,-1.646,0.355
H14,0.863,-0.758,2.923,-0.429,0.318,1.143
H15,0.406,0.867,2.537,-5.811,5.455,0.158
H16,2.081,0.556,2.810,-0.842,0.021,0.474
H17,0.386,-1.426,-0.837,-0.250,1.331,2.851
H18,-0.039,-1.924,0.961,-0.299,1.548,-1.147
H19,-2.795,0.192,-0.166,0.108,0.587,1.335
H20,-2.295,-1.462,0.310,0.084,-0.542,0.764
H21,-2.349,1.079,-2.110,-1.402,0.990,0.665
H22,-2.014,-0.070,-3.506,0.066,0.498,2.436
H23,-0.230,1.167,-1.582,-0.762,-1.806,-4.097